## Conformers (computed, isolated molecules, atoms numbered as in the SMILES, hydrogens last, machine-learned potential, ±0.1 kcal/mol)

### C#CCNC(=O)[C@H](N)c1cccs1

| conformer | shape | ΔE (kcal/mol) |
| --- | --- | --- |
| 1 | C2-C3-N4-C5 176°; C3-N4-C5-O6 3°; N4-C5-C7-N8 146°; C5-C7-N8-H19 158°; C5-C7-C9-C10 -89° | 0.00 |
| 2 | C2-C3-N4-C5 141°; C3-N4-C5-O6 -3°; N4-C5-C7-N8 23°; C5-C7-N8-H19 -170°; C5-C7-C9-C10 -90° | 0.12 |
| 3 | C2-C3-N4-C5 154°; C3-N4-C5-O6 -3°; N4-C5-C7-N8 23°; C5-C7-N8-H19 -170°; C5-C7-C9-C10 -90° | 0.12 |
| 4 | C2-C3-N4-C5 126°; C3-N4-C5-O6 0°; N4-C5-C7-N8 24°; C5-C7-N8-H19 71°; C5-C7-C9-C10 -89° | 0.14 |
| 5 | C2-C3-N4-C5 179°; C3-N4-C5-O6 -5°; N4-C5-C7-N8 22°; C5-C7-N8-H19 73°; C5-C7-C9-C10 96° | 0.78 |

### C#CCNC(=O)CN

| conformer | shape | ΔE (kcal/mol) |
| --- | --- | --- |
| 1 | C2-C3-N4-C5 -118°; C3-N4-C5-O6 -3°; N4-C5-C7-N8 -14°; C5-C7-N8-H15 154° | 0.00 |
| 2 | C2-C3-N4-C5 -178°; C3-N4-C5-O6 -2°; N4-C5-C7-N8 14°; C5-C7-N8-H15 -156° | 0.02 |
| 3 | C2-C3-N4-C5 -107°; C3-N4-C5-O6 -7°; N4-C5-C7-N8 11°; C5-C7-N8-H15 88° | 0.11 |
| 4 | C2-C3-N4-C5 -171°; C3-N4-C5-O6 0°; N4-C5-C7-N8 180°; C5-C7-N8-H15 -56° | 1.90 |
| 5 | C2-C3-N4-C5 171°; C3-N4-C5-O6 -1°; N4-C5-C7-N8 -1°; C5-C7-N8-H15 -63° | 2.87 |